## Reaction enthalpies from bond strengths (calculated, gas phase, 298.15 K, bond dissociation enthalpies in kcal/mol, ±0.5 kcal/mol)

CC(CCC=O)C(N)=O + water (O) -> CC(O)C(N)=O + propanal (CCC=O): ΔH 10.0 kcal/mol
  broken: C-C in CC(CCC=O)C(N)=O 83.9, O-H in water (O) 118.6
  formed: C-O in CC(O)C(N)=O 90.8, C-H in propanal (CCC=O) 101.7

C=CCC#CCCl + bromine (BrBr) -> C=CCBr + ClCC#CBr: ΔH 4.9 kcal/mol
  broken: C-C in C=CCC#CCCl 111.1, Br-Br in bromine (BrBr) 46.0
  formed: C-Br in C=CCBr 56.1, C-Br in ClCC#CBr 96.1

CCC(C)(C)CN + hydrogen ([H][H]) -> ethane (CC) + CC(C)CN: ΔH -8.5 kcal/mol
  broken: C-C in CCC(C)(C)CN 85.5, H-H in hydrogen ([H][H]) 104.1
  formed: C-H in ethane (CC) 101.0, C-H in CC(C)CN 97.1